## Calculated conformers of CC(=O)N[C@@]1(OC(=O)c2ccccc2)CCc2ncnnc2N1 (gas phase, atoms numbered as in the SMILES, hydrogens last, machine-learned potential, ±0.4 kJ/mol)

| conformer | shape | ΔE (kJ/mol) |
| --- | --- | --- |
| 1 | C1-C2-N4-C5 -166°; C2-N4-C5-O6 68°; N4-C5-O6-C7 54°; C5-O6-C7-O8 2°; O6-C7-C9-C10 4°; hydrogen bond N23-H···O3 2.01 Å | 0.00 |
| 2 | C1-C2-N4-C5 -165°; C2-N4-C5-O6 69°; N4-C5-O6-C7 55°; C5-O6-C7-O8 0°; O6-C7-C9-C10 3°; hydrogen bond N23-H···O3 1.99 Å | 0.08 |
| 3 | C1-C2-N4-C5 166°; C2-N4-C5-O6 -64°; N4-C5-O6-C7 -59°; C5-O6-C7-O8 -5°; O6-C7-C9-C10 175°; hydrogen bond N23-H···O8 2.17 Å | 8.54 |
| 4 | C1-C2-N4-C5 -168°; C2-N4-C5-O6 63°; N4-C5-O6-C7 53°; C5-O6-C7-O8 3°; O6-C7-C9-C10 -177°; hydrogen bond N23-H···O3 2.12 Å | 10.33 |
| 5 | C1-C2-N4-C5 171°; C2-N4-C5-O6 179°; N4-C5-O6-C7 58°; C5-O6-C7-O8 -11°; O6-C7-C9-C10 179°; hydrogen bond N4-H···O8 2.05 Å | 17.54 |